**Bond lengths and angles of O=C(N[C@@H]1CCCCO1)[C@@H]1CCC[C@]23OCCCC[C@H]2CC[C@@H]13, calculated (isolated molecules, atoms numbered as in the SMILES, hydrogens last)**

| bond | length (Å) |
| --- | --- |
| O1=C2 | 1.217 |
| C2-N3 | 1.373 |
| N3-C4 | 1.427 |
| C4-C5 | 1.517 |
| C5-C6 | 1.526 |
| C6-C7 | 1.524 |
| C7-C8 | 1.518 |
| C8-O9 | 1.420 |
| C2-C10 | 1.515 |
| C10-C11 | 1.529 |
| C11-C12 | 1.527 |
| C12-C13 | 1.529 |
| C13-C14 | 1.522 |
| C14-O15 | 1.434 |
| O15-C16 | 1.414 |
| C16-C17 | 1.516 |
| C17-C18 | 1.524 |
| C18-C19 | 1.526 |
| C19-C20 | 1.542 |
| C20-C21 | 1.545 |
| C21-C22 | 1.545 |
| C22-C23 | 1.531 |
| O9-C4 | 1.424 |
| C23-C10 | 1.527 |
| C20-C14 | 1.539 |
| C23-C14 | 1.535 |

| angle | value (degrees) |
| --- | --- |
| O1-C2-N3 | 122.3 |
| O1-C2-C10 | 122.6 |
| N3-C2-C10 | 115.0 |
| C2-N3-C4 | 120.6 |
| N3-C4-C5 | 111.9 |
| N3-C4-O9 | 107.6 |
| C5-C4-O9 | 110.4 |
| C4-C5-C6 | 110.0 |
| C5-C6-C7 | 110.2 |
| C6-C7-C8 | 109.8 |
| C7-C8-O9 | 111.2 |
| C8-O9-C4 | 111.5 |
| C2-C10-C11 | 111.0 |
| C2-C10-C23 | 108.0 |